# Acidities (calculated, gas phase, 298.15 K, ±0.5 kcal/mol)

## C=NCCC(=O)O

| ion formed | atom | deprotonation enthalpy (kcal/mol) |
| --- | --- | --- |
| C=NCCC(=O)[O-] | O | 343.1 |
| C=NC[CH-]C(=O)O | C | 364.5 |

## CC(=O)CC1=NOCC1

| ion formed | atom | deprotonation enthalpy (kcal/mol) |
| --- | --- | --- |
| CC(=O)[CH-]C1=NOCC1 | C | 344.2 |
| [CH2-]C(=O)CC1=NOCC1 | C | 357.3 |

## CCC=CC(=O)CCl

| ion formed | atom | deprotonation enthalpy (kcal/mol) |
| --- | --- | --- |
| CCC=CC(=O)[CH-]Cl | C | 355.7 |

## OCCC(S)=NO

| ion formed | atom | deprotonation enthalpy (kcal/mol) |
| --- | --- | --- |
| OCCC([S-])=NO | S | 333.9 |

## NCSSCB(O)O

| ion formed | atom | deprotonation enthalpy (kcal/mol) |
| --- | --- | --- |
| NCSSCB([O-])O | O | 353.8 |